**Isomers of C6H10FN, calculated (gas phase, 298.15 K, ±0.008 eV)**

| isomer | ΔH relative to the lowest isomer listed (eV) |
| --- | --- |
| N/C(=C\CF)C1CC1 | 0.000 |
| N/C(=C/CF)C1CC1 | 0.049 |